**Conformers (computed, isolated molecules, atoms numbered as in the SMILES, hydrogens last, ±0.4 kJ/mol)**

**C(=N/c1cccc2n[nH]cc12)/Oc1ccnc2ccccc12**

conformer	shape	ΔE (kJ/mol)
1	C1-N2-C3-C4 134°; N2-C1-O12-C13 156°; C1-O12-C13-C14 -29°	0.0
2	C1-N2-C3-C4 57°; N2-C1-O12-C13 163°; C1-O12-C13-C14 -29°	0.8
3	C1-N2-C3-C4 -81°; N2-C1-O12-C13 -32°; C1-O12-C13-C14 114°	2.1
4	C1-N2-C3-C4 -59°; N2-C1-O12-C13 -32°; C1-O12-C13-C14 -46°	2.4

**C(=N/c1cccc2nccnc12)/[C@H]1CCS1**

conformer	shape	ΔE (kJ/mol)
1	C1-N2-C3-C4 -123°; N2-C1-C13-C14 139°	0.0
2	C1-N2-C3-C4 121°; N2-C1-C13-C14 128°	2.4
3	C1-N2-C3-C4 -124°; N2-C1-C13-C14 140°	2.5
4	C1-N2-C3-C4 121°; N2-C1-C13-C14 127°	3.7